## Reaction enthalpies from bond strengths, calculated (gas phase, 298.15 K, bond dissociation enthalpies in kcal/mol, ±0.6 kcal/mol)

COP(=O)(OC)OC(C)C[N+](=O)[O-] + hydrogen bromide (Br) → CC(Br)C[N+](=O)[O-] + COP(=O)(O)OC; broken C-O in COP(=O)(OC)OC(C)C[N+](=O)[O-] 92.9, Br-H in hydrogen bromide (Br) 87.2; formed C-Br in CC(Br)C[N+](=O)[O-] 68.9, O-H in COP(=O)(O)OC 113.7; ΔH 180.1 - 182.6 = -2.5 kcal/mol